Isomers (calculated, gas phase, 298.15 K, machine-learned potential, ±0.3 kcal/mol)

**C10H17N**

| isomer | ΔH relative to the lowest isomer listed (kcal/mol) |
| --- | --- |
| C=CC[C@H]1C[C@@H]1/C=C/N(C)C | 0.0 |
| C=CC[C@H]1C[C@H]1/C=C/N(C)C | 0.9 |
| C=CC[C@H]1C[C@@H]1/C=C\N(C)C | 3.6 |
| C=CC[C@H]1C[C@H]1/C=C\N(C)C | 3.8 |

**C12H14F4N4O4**

| isomer | ΔH relative to the lowest isomer listed (kcal/mol) |
| --- | --- |
| O=C(O)[C@H](CC(F)(F)F)Oc1cc(NC(=O)[C@@]2(F)CCCN2)[nH]n1 | 0.0 |
| O=C(O)[C@H](CC(F)(F)F)Oc1cc(NC(=O)[C@]2(F)CCCN2)[nH]n1 | 3.1 |